Calculated interaction energies (gas phase, molecules kept rigid in the shapes that they have in contact, zero with the same shapes far apart, from a machine-learned potential, ±0.1 kcal/mol)

CC and C=CC=O, C···C

| distance (Å) | energy (kcal/mol) |
| --- | --- |
| 3.10 | -0.7 |
| 3.30 | -1.6 |
| 3.50 | -1.8 |
| 3.70 | -1.7 |
| 3.90 | -1.5 |
| 4.20 | -1.1 |
| 4.50 | -0.8 |
| 5.00 | -0.4 |
| 5.50 | -0.2 |
| 6.50 | -0.1 |
| 7.50 | 0.0 |
| 9.50 | 0.0 |

C#CC[C@@H](N)O and Cl, N···H

| distance (Å) | energy (kcal/mol) |
| --- | --- |
| 1.18 | -3.2 |
| 1.38 | -11.7 |
| 1.58 | -13.4 |
| 1.78 | -12.6 |
| 1.98 | -10.8 |
| 2.28 | -7.9 |
| 2.58 | -5.6 |
| 3.08 | -2.9 |
| 3.58 | -1.5 |
| 4.58 | -0.4 |
| 5.58 | -0.1 |
| 7.58 | 0.0 |

O=c1cccc[nH]1 and N#N, H···N

| distance (Å) | energy (kcal/mol) |
| --- | --- |
| 1.99 | -0.3 |
| 2.19 | -1.4 |
| 2.39 | -1.6 |
| 2.59 | -1.5 |
| 2.79 | -1.2 |
| 3.09 | -0.9 |
| 3.39 | -0.7 |
| 3.89 | -0.4 |
| 4.39 | -0.2 |
| 5.39 | -0.1 |
| 6.39 | 0.0 |
| 8.39 | 0.0 |

O=CC=O and O=CC=O, O···C

| distance (Å) | energy (kcal/mol) |
| --- | --- |
| 2.41 | -1.5 |
| 2.61 | -3.8 |
| 2.81 | -4.4 |
| 3.01 | -4.1 |
| 3.21 | -3.5 |
| 3.51 | -2.6 |
| 3.81 | -1.9 |
| 4.31 | -1.1 |
| 4.81 | -0.6 |
| 5.81 | -0.2 |
| 6.81 | -0.1 |
| 8.81 | 0.0 |

CN(C)C and C1CCCC1, N···C

| distance (Å) | energy (kcal/mol) |
| --- | --- |
| 3.10 | -1.6 |
| 3.30 | -2.9 |
| 3.50 | -3.2 |
| 3.70 | -3.0 |
| 3.90 | -2.7 |
| 4.20 | -2.1 |
| 4.50 | -1.6 |
| 5.00 | -0.9 |
| 5.50 | -0.6 |
| 6.50 | -0.2 |
| 7.50 | -0.1 |
| 9.50 | 0.0 |

Br[C@@H]1CCO1 and F, O···H

| distance (Å) | energy (kcal/mol) |
| --- | --- |
| 1.29 | 0.0 |
| 1.49 | -7.4 |
| 1.69 | -8.9 |
| 1.89 | -8.2 |
| 2.09 | -6.9 |
| 2.39 | -4.9 |
| 2.69 | -3.4 |
| 3.19 | -1.8 |
| 3.69 | -1.0 |
| 4.69 | -0.4 |
| 5.69 | -0.2 |
| 7.69 | 0.0 |